## Effects of one substituent, calculated (isolated molecules, 298.15 K, ±0.5 kcal/mol)

### Bond dissociation enthalpy

substituent: molecule, product, bond dissociation enthalpy (kcal/mol)
H: CC(=O)NC(C)(O)O, C[C](O)NC(C)=O + [OH], 98.0
4-aminophenyl: CC(=O)NC(O)(O)Cc1ccc(N)cc1, CC(=O)N[C](O)Cc1ccc(N)cc1 + [OH], 97.5
2-oxopropyl: CC(=O)CCC(O)(O)NC(C)=O, CC(=O)CC[C](O)NC(C)=O + [OH], 98.0
methylthio: CSCC(O)(O)NC(C)=O, CSC[C](O)NC(C)=O + [OH], 96.9
propargyl: C#CCCC(O)(O)NC(C)=O, C#CCC[C](O)NC(C)=O + [OH], 98.3
trimethylsilyl: CC(=O)NC(O)(O)C[Si](C)(C)C, CC(=O)N[C](O)C[Si](C)(C)C + [OH], 97.0

substituent: molecule, product, bond dissociation enthalpy (kcal/mol)
acetamido: C=CCCCCNC(C)=O, C=C[CH]CCCNC(C)=O + [H], 85.6
carboxy: C=CCCCCC(=O)O, C=C[CH]CCCC(=O)O + [H], 85.6
nitroamino: C=CCCCCN[N+](=O)[O-], C=C[CH]CCCN[N+](=O)[O-] + [H], 85.1
ethynyl: C#CCCCCC=C, C#CCCC[CH]C=C + [H], 85.4
acetoxy: C=CCCCCOC(C)=O, C=C[CH]CCCOC(C)=O + [H], 85.7
hydroxymethyl: C=CCCCCCO, C=C[CH]CCCCO + [H], 85.6
methylthio: C=CCCCCSC, C=C[CH]CCCSC + [H], 85.5
cyano: C=CCCCCC#N, C=C[CH]CCCC#N + [H], 85.5
H: C=CCCCC, C=C[CH]CCC + [H], 85.3
bromo: C=CCCCCBr, C=C[CH]CCCBr + [H], 85.4
nitro: C=CCCCC[N+](=O)[O-], C=C[CH]CCC[N+](=O)[O-] + [H], 85.1
methyl: C=CCCCCC, C=C[CH]CCCC + [H], 85.5
benzyl: C=CCCCCCc1ccccc1, C=C[CH]CCCCc1ccccc1 + [H], 85.0
chloro: C=CCCCCCl, C=C[CH]CCCCl + [H], 85.3
methoxycarbonyl: C=CCCCCC(=O)OC, C=C[CH]CCCC(=O)OC + [H], 85.4
tert-butyl: C=CCCCCC(C)(C)C, C=C[CH]CCCC(C)(C)C + [H], 85.3
dimethylamino: C=CCCCCN(C)C, C=C[CH]CCCN(C)C + [H], 85.2
methoxy: C=CCCCCOC, C=C[CH]CCCOC + [H], 84.1
formyl: C=CCCCCC=O, C=C[CH]CCCC=O + [H], 84.7
phenyl: C=CCCCCc1ccccc1, C=C[CH]CCCc1ccccc1 + [H], 84.8
methylsulfonyl: C=CCCCCS(C)(=O)=O, C=C[CH]CCCS(C)(=O)=O + [H], 84.5
amino: C=CCCCCN, C=C[CH]CCCN + [H], 85.1
vinyl: C=CCCCCC=C, C=C[CH]CCCC=C + [H], 85.2
carbamoyl: C=CCCCCC(N)=O, C=C[CH]CCCC(N)=O + [H], 84.6
phosphono: C=CCCCCP(=O)(O)O, C=C[CH]CCCP(=O)(O)O + [H], 85.0
isopropyl: C=CCCCCC(C)C, C=C[CH]CCCC(C)C + [H], 85.2
ethyl: C=CCCCCCC, C=C[CH]CCCCC + [H], 86.1
hydroxy: C=CCCCCO, C=C[CH]CCCO + [H], 84.4
trifluoromethyl: C=CCCCCC(F)(F)F, C=C[CH]CCCC(F)(F)F + [H], 85.7
cyclopropyl: C=CCCCCC1CC1, C=C[CH]CCCC1CC1 + [H], 85.3
aminomethyl: C=CCCCCCN, C=C[CH]CCCCN + [H], 85.1
phosphonooxy: C=CCCCCOP(=O)(O)O, C=C[CH]CCCOP(=O)(O)O + [H], 86.8
mercapto: C=CCCCCS, C=C[CH]CCCS + [H], 85.1
acetyl: C=CCCCCC(C)=O, C=C[CH]CCCC(C)=O + [H], 85.2
dimethoxyphosphoryl: C=CCCCCP(=O)(OC)OC, C=C[CH]CCCP(=O)(OC)OC + [H], 85.0
peroxycarboxy: C=CCCCCC(=O)OO, C=C[CH]CCCC(=O)OO + [H], 84.6
hydroperoxy: C=CCCCCOO, C=C[CH]CCCOO + [H], 85.2
fluoro: C=CCCCCF, C=C[CH]CCCF + [H], 85.4

### Imine formation with methylamine with CN

substituent: molecule, product, reaction enthalpy (kcal/mol)
trifluoromethoxy: O=CC(COC(F)(F)F)c1ccncc1, CN=CC(COC(F)(F)F)c1ccncc1 + O, -6.1
4-methoxyphenyl: COc1ccc(CC(C=O)c2ccncc2)cc1, CN=CC(Cc1ccc(OC)cc1)c1ccncc1 + O, -5.5
cyano: N#CCC(C=O)c1ccncc1, CN=CC(CC#N)c1ccncc1 + O, -6.7
hydroxy: O=CC(CO)c1ccncc1, CN=CC(CO)c1ccncc1 + O, -6.9
isopropenyl: C=C(C)CC(C=O)c1ccncc1, C=C(C)CC(C=NC)c1ccncc1 + O, -5.2
H: CC(C=O)c1ccncc1, CN=CC(C)c1ccncc1 + O, -5.4